## Conformers, computed (gas phase, atoms numbered as in the SMILES, hydrogens last, ±0.1 kcal/mol)

### CC/C=C/C=C\C=C/Oc1ccccc1

conformer: shape | ΔE (kcal/mol)
1: C1-C2-C3-C4 118°; C3-C4-C5-C6 180°; C5-C6-C7-C8 178°; C7-C8-O9-C10 152°; C8-O9-C10-C11 -30° | 0.00
2: C1-C2-C3-C4 120°; C3-C4-C5-C6 -180°; C5-C6-C7-C8 176°; C7-C8-O9-C10 154°; C8-O9-C10-C11 152° | 0.02
3: C1-C2-C3-C4 0°; C3-C4-C5-C6 -180°; C5-C6-C7-C8 178°; C7-C8-O9-C10 154°; C8-O9-C10-C11 153° | 0.08
4: C1-C2-C3-C4 -3°; C3-C4-C5-C6 -178°; C5-C6-C7-C8 46°; C7-C8-O9-C10 -144°; C8-O9-C10-C11 18° | 1.96

### CC/C=C/C=C\C=C\Oc1ccccc1

1: C1-C2-C3-C4 -122°; C3-C4-C5-C6 178°; C5-C6-C7-C8 -179°; C7-C8-O9-C10 153°; C8-O9-C10-C11 154° | 0.00
2: C1-C2-C3-C4 -1°; C3-C4-C5-C6 179°; C5-C6-C7-C8 -180°; C7-C8-O9-C10 -151°; C8-O9-C10-C11 27° | 0.07
3: C1-C2-C3-C4 120°; C3-C4-C5-C6 -179°; C5-C6-C7-C8 178°; C7-C8-O9-C10 1°; C8-O9-C10-C11 -96° | 0.42
4: C1-C2-C3-C4 -1°; C3-C4-C5-C6 179°; C5-C6-C7-C8 -178°; C7-C8-O9-C10 0°; C8-O9-C10-C11 -89° | 0.45